A relaxed molecule: calculated positions (Å); atoms in the order of the SMILES, hydrogens last

{"atoms": ["C", "C", "O", "C", "C", "C", "O", "C", "O", "C", "C", "C", "H", "H", "H", "H", "H", "H", "H", "H", "H", "H", "H", "H", "H", "H", "H", "H"],
 "positions": [[1.261, 2.285, 3.152], [1.239, 1.748, 1.749], [1.974, 0.857, 1.383], [0.254, 2.393, 0.793], [-0.107, 1.463, -0.347], [-0.899, 0.277, 0.144], [-1.194, 0.148, 1.315], [-1.35, -0.767, -0.861], [-2.132, -1.736, -0.213], [-0.162, -1.414, -1.59], [-0.678, -2.444, -2.587], [0.821, -2.038, -0.607], [2.105, 1.876, 3.699], [0.33, 2.001, 3.644], [1.306, 3.374, 3.143], [-0.633, 2.703, 1.346], [0.728, 3.3, 0.409], [0.799, 1.092, -0.829], [-0.69, 1.974, -1.116], [-1.966, -0.248, -1.608], [-2.135, -1.487, 0.722], [0.342, -0.62, -2.148], [0.151, -2.884, -3.14], [-1.206, -3.239, -2.063], [-1.367, -1.994, -3.303], [1.631, -2.526, -1.147], [1.261, -1.299, 0.062], [0.315, -2.791, -0.004]]}

Bonds of each atom but hydrogen, with their lengths:
C1: C2 1.502, H13 1.086, H14 1.091, H15 1.090
C2: C1 1.502, O3 1.212, C4 1.517
O3: C2 1.212
C4: C2 1.517, C5 1.515, H16 1.090, H17 1.093
C5: C4 1.515, C6 1.508, H18 1.091, H19 1.092
C6: C5 1.508, O7 1.214, C8 1.518
O7: C6 1.214
C8: C6 1.518, O9 1.404, C10 1.537, H20 1.099
O9: C8 1.404, H21 0.968
C10: C8 1.537, C11 1.524, C12 1.524, H22 1.094
C11: C10 1.524, H23 1.089, H24 1.089, H25 1.091
C12: C10 1.524, H26 1.089, H27 1.090, H28 1.089

Double bonds: C2=O3, C6=O7

SMILES: CC(=O)CCC(=O)[C@H](O)C(C)C